**Vibrations (calculated, gas phase, harmonic)**

C=CCOC/C=C/[SiH3], C6H12OSi:

Harmonic vibrations (cm^-1): 26, 72, 96, 121, 145, 147, 230, 236, 306, 372, 440, 584, 617, 633, 690, 778, 828, 929, 931, 951, 954, 956, 978, 1004, 1015, 1025, 1046, 1062, 1156, 1191, 1233, 1269, 1307, 1314, 1335, 1386, 1423, 1463, 1498, 1508, 1672, 1693, 2240, 2244, 2247, 2966, 3000, 3007, 3094, 3132, 3141, 3154, 3163, 3236
Zero-point energy: 101.8 kcal/mol
Entropy at 298.15 K (vibrations below 60 cm^-1 counted as 60): 423.4 J/(mol K)
Rotational constants (GHz): 6.297, 0.526, 0.514

O=[N+]([O-])c1c(NS(=O)(=O)c2nnsn2)cnnc1/C=N\O, C6H4N8O5S2:

Harmonic vibrations (cm^-1): 23, 32, 41, 65, 78, 109, 124, 135, 145, 168, 190, 228, 246, 274, 290, 311, 332, 361, 372, 400, 420, 472, 499, 531, 550, 562, 585, 607, 627, 634, 657, 712, 734, 747, 761, 801, 808, 843, 868, 876, 878, 911, 948, 950, 986, 1066, 1077, 1174, 1191, 1194, 1216, 1286, 1318, 1332, 1359, 1372, 1394, 1408, 1435, 1463, 1476, 1569, 1606, 1635, 1696, 3217, 3233, 3495, 3840
Zero-point energy: 90.0 kcal/mol
Entropy at 298.15 K (vibrations below 60 cm^-1 counted as 60): 574.4 J/(mol K)
Rotational constants (GHz): 0.452, 0.211, 0.183

CC(=O)O[C@@H]1CN1C(C)=O, C6H9NO3:

Harmonic vibrations (cm^-1): 56, 60, 87, 92, 114, 141, 198, 260, 344, 408, 414, 491, 598, 614, 631, 654, 774, 844, 920, 955, 1007, 1019, 1065, 1072, 1076, 1089, 1136, 1155, 1176, 1247, 1276, 1321, 1405, 1410, 1435, 1480, 1482, 1487, 1487, 1511, 1778, 1812, 3058, 3068, 3133, 3140, 3143, 3175, 3178, 3186, 3242
Zero-point energy: 94.2 kcal/mol
Entropy at 298.15 K (vibrations below 60 cm^-1 counted as 60): 432.5 J/(mol K)
Rotational constants (GHz): 2.797, 0.837, 0.680